## Calculated bond lengths and angles (gas phase, atoms numbered as in the SMILES, hydrogens last)

### C=C[C@H](C[C@@H](C=C)[S@@](C)=O)C(C)C

bond: length (Å)
C1=C2: 1.333
C2-C3: 1.500
C3-C4: 1.532
C4-C5: 1.530
C5-C6: 1.490
C6=C7: 1.333
C5-S8: 1.832
S8-C9: 1.793
S8=O10: 1.485
C3-C11: 1.543
C11-C12: 1.523
C11-C13: 1.525

angle: value (degrees)
C1-C2-C3: 124.6
C2-C3-C4: 110.2
C2-C3-C11: 112.8
C4-C3-C11: 111.2
C3-C4-C5: 112.8
C4-C5-C6: 112.7
C4-C5-S8: 105.8
C6-C5-S8: 110.9
C5-C6-C7: 124.0
C5-S8-C9: 98.1
C5-S8-O10: 106.9
C9-S8-O10: 106.8
C3-C11-C12: 110.9
C3-C11-C13: 113.6

### C=C[C@@H](C[C@@H](C=C)C(C)C)[S@@](C)=O

bond: length (Å)
C1=C2: 1.333
C2-C3: 1.494
C3-C4: 1.534
C4-C5: 1.536
C5-C6: 1.500
C6=C7: 1.333
C5-C8: 1.540
C8-C9: 1.525
C8-C10: 1.527
C3-S11: 1.835
S11-C12: 1.794
S11=O13: 1.486

angle: value (degrees)
C1-C2-C3: 124.2
C2-C3-C4: 111.6
C2-C3-S11: 107.7
C4-C3-S11: 108.4
C3-C4-C5: 114.5
C4-C5-C6: 109.5
C4-C5-C8: 111.3
C6-C5-C8: 110.6
C5-C6-C7: 124.8
C5-C8-C9: 110.6
C5-C8-C10: 112.2
C9-C8-C10: 109.3
C3-S11-C12: 96.6
C3-S11-O13: 108.5

### C=C[C@H](C[C@@H](C=C)[S@@](C)=O)C(F)F

bond: length (Å)
C1=C2: 1.331
C2-C3: 1.499
C3-C4: 1.535
C4-C5: 1.517
C5-C6: 1.495
C6=C7: 1.334
C5-S8: 1.841
S8-C9: 1.796
S8=O10: 1.484
C3-C11: 1.513
C11-F12: 1.364
C11-F13: 1.356

angle: value (degrees)
C1-C2-C3: 124.0
C2-C3-C4: 111.3
C2-C3-C11: 110.1
C4-C3-C11: 109.2
C3-C4-C5: 112.2
C4-C5-C6: 117.2
C4-C5-S8: 111.1
C6-C5-S8: 109.4
C5-C6-C7: 125.9
C5-S8-C9: 98.6
C5-S8-O10: 106.0
C9-S8-O10: 106.4
C3-C11-F12: 110.0
C3-C11-F13: 110.5

### C=C[C@@H](C[C@@H](C=C)C(F)F)[S@@](C)=O

bond: length (Å)
C1=C2: 1.333
C2-C3: 1.494
C3-C4: 1.521
C4-C5: 1.534
C5-C6: 1.500
C6=C7: 1.332
C5-C8: 1.514
C8-F9: 1.361
C8-F10: 1.362
C3-S11: 1.843
S11-C12: 1.795
S11=O13: 1.483

angle: value (degrees)
C1-C2-C3: 125.3
C2-C3-C4: 115.5
C2-C3-S11: 109.2
C4-C3-S11: 112.4
C3-C4-C5: 113.6
C4-C5-C6: 112.0
C4-C5-C8: 110.2
C6-C5-C8: 110.0
C5-C6-C7: 123.7
C5-C8-F9: 110.7
C5-C8-F10: 110.2
F9-C8-F10: 106.8
C3-S11-C12: 98.3
C3-S11-O13: 106.0

### C=C[C@H](C[C@@H](C=C)[S@](C)=O)C(N)=O

bond: length (Å)
C1=C2: 1.332
C2-C3: 1.499
C3-C4: 1.538
C4-C5: 1.534
C5-C6: 1.496
C6=C7: 1.332
C5-S8: 1.833
S8-C9: 1.792
S8=O10: 1.493
C3-C11: 1.525
C11-N12: 1.354
C11=O13: 1.220

angle: value (degrees)
C1-C2-C3: 123.5
C2-C3-C4: 109.5
C2-C3-C11: 109.7
C4-C3-C11: 108.8
C3-C4-C5: 116.3
C4-C5-C6: 110.2
C4-C5-S8: 110.3
C6-C5-S8: 108.2
C5-C6-C7: 123.9
C5-S8-C9: 97.3
C5-S8-O10: 108.5
C9-S8-O10: 105.1
C3-C11-N12: 114.7
C3-C11-O13: 121.8

### C=C[C@H](C[C@@H](C=C)[S@@](C)=O)C(N)=O

bond: length (Å)
C1=C2: 1.332
C2-C3: 1.499
C3-C4: 1.536
C4-C5: 1.527
C5-C6: 1.499
C6=C7: 1.332
C5-S8: 1.844
S8-C9: 1.795
S8=O10: 1.492
C3-C11: 1.527
C11-N12: 1.353
C11=O13: 1.220

angle: value (degrees)
C1-C2-C3: 123.5
C2-C3-C4: 109.4
C2-C3-C11: 109.7
C4-C3-C11: 108.6
C3-C4-C5: 116.4
C4-C5-C6: 111.5
C4-C5-S8: 116.6
C6-C5-S8: 106.8
C5-C6-C7: 124.1
C5-S8-C9: 98.8
C5-S8-O10: 109.3
C9-S8-O10: 105.5
C3-C11-N12: 114.8
C3-C11-O13: 121.4